Deprotonation enthalpies, calculated (isolated molecules, 298.15 K, from a machine-learned potential, ±2 kJ/mol)

CC(C)C(O)C(=O)CC(C)(C)C

ion formed	atom	deprotonation enthalpy (kJ/mol)
CC(C)C(O)C(=O)[CH-]C(C)(C)C	C	1474.9
CC(C)[C-](O)C(=O)CC(C)(C)C	C	1502.7
CC(C)C([O-])C(=O)CC(C)(C)C	O	1519.4

CC(C)CC(=O)C(O)C1CO1

ion formed	atom	deprotonation enthalpy (kJ/mol)
CC(C)CC(=O)[C-](O)C1CO1	C	1474.5
CC(C)[CH-]C(=O)C(O)C1CO1	C	1475.9
CC(C)CC(=O)C([O-])C1CO1	O	1505.1

CC(C)CC(=O)C(O)CC(=O)O

ion formed	atom	deprotonation enthalpy (kJ/mol)
CC(C)CC(=O)C(O)CC(=O)[O-]	O	1375.6
CC(C)[CH-]C(=O)C(O)CC(=O)O	C	1435.6
CC(C)CC(=O)C(O)[CH-]C(=O)O	C	1479.5

CC(O)C(=O)Cc1ccc([N+](=O)[O-])cc1

ion formed	atom	deprotonation enthalpy (kJ/mol)
CC(O)C(=O)[CH-]c1ccc([N+](=O)[O-])cc1	C	1360.4
C[C-](O)C(=O)Cc1ccc([N+](=O)[O-])cc1	C	1456.7
CC([O-])C(=O)Cc1ccc([N+](=O)[O-])cc1	O	1472.0

CCC(=O)C(O)OC(F)(F)F

ion formed	atom	deprotonation enthalpy (kJ/mol)
C[CH-]C(=O)C(O)OC(F)(F)F	C	1438.9
CCC(=O)[C-](O)OC(F)(F)F	C	1491.6

CCC(=O)C(O)[Si](C)(C)C

ion formed	atom	deprotonation enthalpy (kJ/mol)
CCC(=O)[C-](O)[Si](C)(C)C	C	1481.1
C[CH-]C(=O)C(O)[Si](C)(C)C	C	1492.8
CCC(=O)C([O-])[Si](C)(C)C	O	1515.7

CCC(O)C(C)=O

ion formed	atom	deprotonation enthalpy (kJ/mol)
[CH2-]C(=O)C(O)CC	C	1495.9
CC[C-](O)C(C)=O	C	1520.7
CCC([O-])C(C)=O	O	1534.0

CCCC(=O)C(O)C(C)C

ion formed	atom	deprotonation enthalpy (kJ/mol)
CC[CH-]C(=O)C(O)C(C)C	C	1486.6
CCCC(=O)[C-](O)C(C)C	C	1512.1
CCCC(=O)C([O-])C(C)C	O	1528.3